**Bonds broken and formed (calculated, isolated molecules, 298.15 K, bond dissociation enthalpies in kJ/mol, machine-learned potential, ±1.8 kJ/mol)**

CC=C=CC + F -> CF + C=C=CC; broken C-C in CC=C=CC 331.4, F-H in F 570.3; formed C-F in CF 461.5, C-H in C=C=CC 375.6; ΔH 901.7 - 837.1 = 64.6 kJ/mol

CC=C=CC#N + N -> CN + C=C=CC#N; broken C-C in CC=C=CC#N 328.0, N-H in N 448.6; formed C-N in CN 352.4, C-H in C=C=CC#N 368.7; ΔH 776.6 - 721.1 = 55.5 kJ/mol

CC=C=CC(=O)OC + N -> COC(=O)C=C=CCN + [H][H]; broken C-H in CC=C=CC(=O)OC 374.4, N-H in N 448.6; formed C-N in COC(=O)C=C=CCN 309.2, H-H in [H][H] 435.4; ΔH 823.0 - 744.6 = 78.4 kJ/mol